**Bond strengths, computed (isolated molecules, 298.15 K, from a machine-learned potential, ±0.017 eV)**

**CCC(Cl)c1cccs1**

bond: radicals formed, bond dissociation enthalpy (eV)
C-C: [CH3] + [CH2]C(Cl)c1cccs1, 3.928
C-C: [CH2]C + Cl[CH]c1cccs1, 3.245
C-Cl: CC[CH]c1cccs1 + [Cl], 3.022
C-C: CC[CH]Cl + [c]1cccs1, 4.568
C-H: [CH2]CC(Cl)c1cccs1 + [H], 4.414
C-H: C[CH]C(Cl)c1cccs1 + [H], 4.262
C-H: CC[C](Cl)c1cccs1 + [H], 3.607
C-H: CCC(Cl)c1[c]ccs1 + [H], 5.017
C-H: CCC(Cl)c1c[c]cs1 + [H], 5.015
C-H: CCC(Cl)c1cc[c]s1 + [H], 5.100

**CCC(O)Cl**

C-C: [CH3] + [CH2]C(O)Cl, 3.926
C-C: [CH2]C + O[CH]Cl, 3.821
C-O: CC[CH]Cl + [OH], 4.190
C-Cl: CC[CH]O + [Cl], 3.688
C-H: [CH2]CC(O)Cl + [H], 4.418
C-H: C[CH]C(O)Cl + [H], 4.269
C-H: CC[C](O)Cl + [H], 4.115
O-H: CCC([O])Cl + [H], 4.597

**CCC(S)Cl**

C-C: [CH3] + [CH2]C(S)Cl, 3.915
C-C: [CH2]C + S[CH]Cl, 3.632
C-S: CC[CH]Cl + [SH], 3.082
C-Cl: CC[CH]S + [Cl], 3.372
C-H: [CH2]CC(S)Cl + [H], 4.420
C-H: C[CH]C(S)Cl + [H], 4.274
C-H: CC[C](S)Cl + [H], 4.002
S-H: CCC([S])Cl + [H], 3.818